Enthalpies of homolysis of SC=CC1CCC1, computed (isolated molecules, 298.15 K, ±0.019 eV)

bond: radicals formed; enthalpy of homolysis (eV)
- S-H: [S]C=CC1CCC1 + [H] (hydrogen atom); 3.428
- C-H: SC=C[C]1CCC1 + [H] (hydrogen atom); 3.594
- C-S: [SH] (sulfanyl radical) + [CH]=CC1CCC1; 3.763
- C-H: SC=CC1C[CH]C1 + [H] (hydrogen atom); 4.351
- C-H: SC=CC1[CH]CC1 + [H] (hydrogen atom); 4.365
- C-C: [CH]=CS + [CH]1CCC1; 4.436
- C-H: S[C]=CC1CCC1 + [H] (hydrogen atom); 4.534
- C-H: SC=[C]C1CCC1 + [H] (hydrogen atom); 4.670